Computed positions (Å), relaxed molecules. Atoms in the order of the SMILES, hydrogens last

C#CCCOC(=O)/C=C\C(C)(C)C

29
C#CCCOC(=O)/C=C\C(C)(C)C
C -1.48 -1.00 -5.72
C -1.15 -0.39 -4.74
C -0.79 0.32 -3.52
C -1.94 0.29 -2.52
O -1.62 1.05 -1.35
C -0.84 0.42 -0.44
O -0.45 -0.71 -0.58
C -0.60 1.33 0.70
C 0.14 1.12 1.79
C 0.97 -0.06 2.25
C 1.62 0.31 3.58
C 0.09 -1.30 2.47
C 2.09 -0.37 1.24
H -1.76 -1.53 -6.60
H -0.55 1.36 -3.75
H 0.09 -0.13 -3.07
H -2.82 0.76 -2.94
H -2.16 -0.74 -2.24
H -1.11 2.28 0.61
H 0.15 1.95 2.49
H 0.86 0.53 4.34
H 2.26 1.20 3.47
H 2.24 -0.51 3.95
H -0.37 -1.62 1.54
H -0.69 -1.09 3.20
H 0.71 -2.12 2.86
H 2.71 -1.18 1.63
H 2.72 0.50 1.09
H 1.68 -0.68 0.28

Angles: C1–C2–C3 178°, C2–C3–C4 111°, C3–C4–O5 111°, C4–O5–C6 116°, O5–C6–O7 123°, O5–C6–C8 109°, O7–C6–C8 128°, C6–C8–C9 129°, C8–C9–C10 132°, C9–C10–C11 108°, C9–C10–C12 111°, C9–C10–C13 111°, C11–C10–C12 108°, C11–C10–C13 108°, C12–C10–C13 110°

C8=C9 Z: C6 and C10 on the same side

C#CC[C@H](Br)c1ccccc1

20
C#CC[C@H](Br)c1ccccc1
C -1.23 2.04 -2.23
C -0.37 2.13 -1.39
C 0.65 2.21 -0.34
C 0.23 1.39 0.88
Br 1.54 1.72 2.30
C 0.11 -0.08 0.61
C -1.10 -0.72 0.83
C -1.24 -2.08 0.56
C -0.17 -2.81 0.06
C 1.05 -2.17 -0.16
C 1.19 -0.82 0.11
H -1.98 1.96 -2.97
H 1.61 1.86 -0.71
H 0.78 3.25 -0.04
H -0.70 1.77 1.28
H -1.94 -0.16 1.22
H -2.19 -2.57 0.73
H -0.28 -3.86 -0.15
H 1.89 -2.73 -0.55
H 2.14 -0.33 -0.05

Angles: C1–C2–C3 178°, C2–C3–C4 111°, C3–C4–Br5 108°, C3–C4–C6 114°, Br5–C4–C6 110°, C4–C6–C7 120°, C4–C6–C11 121°, C7–C6–C11 119°, C6–C7–C8 120°, C7–C8–C9 120°, C8–C9–C10 119°, C9–C10–C11 120°, C6–C11–C10 120°

C4 [C@H]: H15, Br5, C6 anticlockwise seen from C3